Tautomeric equilibria (calculated, isolated molecules, 298.15 K, ±0.5 kcal/mol)

{"tautomer_a": "NCC1CCN(C2CC2)C(=O)C1", "tautomer_b": "NCC1C=C(O)N(C2CC2)CC1", "delta_h_a_to_b_kcal_per_mol": 22.5, "delta_g_a_to_b_kcal_per_mol": 23.0}
{"tautomer_a": "NCC1CCN(C=O)C(=O)C1", "tautomer_b": "NCC1C=C(O)N(C=O)CC1", "delta_h_a_to_b_kcal_per_mol": 15.4, "delta_g_a_to_b_kcal_per_mol": 16.4}
{"tautomer_a": "NCC1CCN(CN)C(=O)C1", "tautomer_b": "NCC1C=C(O)N(CN)CC1", "delta_h_a_to_b_kcal_per_mol": 22.6, "delta_g_a_to_b_kcal_per_mol": 23.4}
{"tautomer_a": "NCC1CCN(Cc2ccccc2)C(=O)C1", "tautomer_b": "NCC1C=C(O)N(Cc2ccccc2)CC1", "delta_h_a_to_b_kcal_per_mol": 24.7, "delta_g_a_to_b_kcal_per_mol": 25.1}
{"tautomer_a": "NCC1CCN(N)C(=O)C1", "tautomer_b": "NCC1C=C(O)N(N)CC1", "delta_h_a_to_b_kcal_per_mol": 21.5, "delta_g_a_to_b_kcal_per_mol": 22.8}
{"tautomer_a": "NCC1CCN(S)C(=O)C1", "tautomer_b": "NCC1C=C(O)N(S)CC1", "delta_h_a_to_b_kcal_per_mol": 18.6, "delta_g_a_to_b_kcal_per_mol": 19.4}
{"tautomer_a": "NCC1CCNC(=O)C1", "tautomer_b": "NCC1CCN=C(O)C1", "delta_h_a_to_b_kcal_per_mol": 9.3, "delta_g_a_to_b_kcal_per_mol": 9.6}
{"tautomer_a": "NCC1CCNC(=O)C1", "tautomer_b": "NCC1C=C(O)NCC1", "delta_h_a_to_b_kcal_per_mol": 21.7, "delta_g_a_to_b_kcal_per_mol": 21.9}
{"tautomer_a": "NCN1CCC(C(=O)O)CC1=O", "tautomer_b": "NCN1CCC(=C(O)O)CC1=O", "delta_h_a_to_b_kcal_per_mol": 24.6, "delta_g_a_to_b_kcal_per_mol": 23.7}
{"tautomer_a": "NCN1CCC(C(=O)O)CC1=O", "tautomer_b": "NCN1CCC(=C(O)O)C=C1O", "delta_h_a_to_b_kcal_per_mol": 41.9, "delta_g_a_to_b_kcal_per_mol": 42.0}
{"tautomer_a": "NCN1CCC(C(=O)O)CC1=O", "tautomer_b": "NCN1CCC(C(=O)O)C=C1O", "delta_h_a_to_b_kcal_per_mol": 21.7, "delta_g_a_to_b_kcal_per_mol": 22.4}
{"tautomer_a": "NCN1CCC(C2CC2)CC1=O", "tautomer_b": "NCN1CCC(C2CC2)C=C1O", "delta_h_a_to_b_kcal_per_mol": 22.9, "delta_g_a_to_b_kcal_per_mol": 23.6}
{"tautomer_a": "NCN1CCC(C=O)CC1=O", "tautomer_b": "NCN1CCC(=CO)CC1=O", "delta_h_a_to_b_kcal_per_mol": 7.2, "delta_g_a_to_b_kcal_per_mol": 7.0}
{"tautomer_a": "NCN1CCC(C=O)CC1=O", "tautomer_b": "NCN1CCC(=CO)C=C1O", "delta_h_a_to_b_kcal_per_mol": 23.6, "delta_g_a_to_b_kcal_per_mol": 24.3}
{"tautomer_a": "NCN1CCC(C=O)CC1=O", "tautomer_b": "NCN1CCC(C=O)C=C1O", "delta_h_a_to_b_kcal_per_mol": 19.8, "delta_g_a_to_b_kcal_per_mol": 20.5}
{"tautomer_a": "NCN1CCC(Cc2ccccc2)CC1=O", "tautomer_b": "NCN1CCC(Cc2ccccc2)C=C1O", "delta_h_a_to_b_kcal_per_mol": 22.3, "delta_g_a_to_b_kcal_per_mol": 23.0}
{"tautomer_a": "NCN1CCC(N)CC1=O", "tautomer_b": "NCN1CCC(N)C=C1O", "delta_h_a_to_b_kcal_per_mol": 22.6, "delta_g_a_to_b_kcal_per_mol": 23.4}